A relaxed molecule, calculated positions (Å). Atoms in the order of the SMILES, hydrogens last

CC(=O)NCSCC=O:

atom x y z
C1 -2.759 -0.182 -0.572
C2 -1.533 -1.041 -0.390
O3 -1.594 -2.204 -0.044
N4 -0.343 -0.419 -0.642
C5 0.903 -1.088 -0.444
S6 1.606 -0.916 1.237
C7 1.447 0.878 1.437
C8 2.193 1.518 0.309
O9 1.647 1.901 -0.702
H10 -2.545 0.764 -1.064
H11 -3.190 0.015 0.409
H12 -3.489 -0.739 -1.151
H13 -0.316 0.556 -0.888
H14 0.757 -2.158 -0.566
H15 1.624 -0.724 -1.170
H16 0.401 1.176 1.432
H17 1.903 1.107 2.399
H18 3.289 1.557 0.409